## Geometry and vibrations (calculated, isolated molecules, Å, at the energy minimum)

### C#C[C@@H]1N[C@H]1CN, C5H8N2

15
C5H8N2
C -2.9336 1.5161 -0.7771
C -1.8716 1.1488 -0.3383
C -0.5899 0.7260 0.1625
N 0.6056 0.9289 -0.6930
C 0.0897 -0.4267 -0.4766
C 0.9834 -1.3464 0.3114
N 1.6267 -0.6220 1.3979
H -3.8702 1.8411 -1.1561
H -0.3976 0.9001 1.2107
H 0.3008 1.2721 -1.5966
H -0.4394 -0.8891 -1.3004
H 0.3768 -2.1486 0.7344
H 1.6894 -1.8057 -0.3916
H 2.1750 0.1355 1.0103
H 2.2550 -1.2301 1.9024

Harmonic vibrations (cm^-1): 114, 140, 196, 244, 274, 354, 478, 538, 597, 623, 667, 793, 828, 874, 899, 998, 1032, 1059, 1111, 1116, 1157, 1210, 1229, 1272, 1323, 1355, 1435, 1480, 1516, 1646, 2174, 2979, 3069, 3157, 3192, 3464, 3511, 3519, 3605
Zero-point energy: 330 kJ/mol
Entropy at 298.15 K (vibrations below 60 cm^-1 counted as 60): 349.5 J/(mol K)
Rotational constants (GHz): 7.764, 1.422, 1.406

### C#C[C@@H]1N[C@@H]1COC, C6H9NO

17
C6H9NO
C -2.5970 1.0754 -1.4962
C -2.1221 1.0150 -0.3892
C -1.5686 0.9714 0.9404
N -0.2860 1.6486 1.2237
C -0.3366 0.1867 1.2254
C 0.3305 -0.5872 0.1358
O 1.7151 -0.6153 0.4016
C 2.4138 -1.3313 -0.5903
H -3.0141 1.1268 -2.4709
H -2.2938 1.0758 1.7346
H 0.1169 1.9618 0.3455
H -0.2459 -0.2445 2.2136
H -0.0692 -1.6089 0.1022
H 0.1348 -0.1204 -0.8367
H 3.4649 -1.3165 -0.3197
H 2.0696 -2.3686 -0.6457
H 2.2878 -0.8687 -1.5740

Harmonic vibrations (cm^-1): 69, 88, 109, 182, 217, 232, 340, 371, 476, 548, 596, 629, 666, 804, 828, 905, 995, 1013, 1031, 1098, 1158, 1171, 1182, 1192, 1223, 1235, 1281, 1307, 1374, 1405, 1466, 1487, 1500, 1512, 1523, 2174, 2980, 2996, 3024, 3051, 3146, 3166, 3177, 3464, 3494
Zero-point energy: 370 kJ/mol
Entropy at 298.15 K (vibrations below 60 cm^-1 counted as 60): 385.4 J/(mol K)
Rotational constants (GHz): 3.801, 1.188, 0.985

### C#C[C@@H]1N[C@H]1COC, C6H9NO

17
C6H9NO
C 0.6668 -1.2410 3.5719
C 0.1314 -0.7265 2.6216
C -0.5285 -0.1338 1.4883
N -1.6178 -0.8848 0.8240
C -0.3314 -0.7242 0.1426
C -0.3744 0.1514 -1.0685
O 0.9200 0.6512 -1.3069
C 0.9501 1.4657 -2.4559
H 1.1476 -1.6877 4.4062
H -0.7113 0.9298 1.5532
H -1.6697 -1.8077 1.2398
H 0.3271 -1.5812 0.0878
H -1.0873 0.9668 -0.8986
H -0.7267 -0.4242 -1.9338
H 0.2848 2.3275 -2.3453
H 1.9705 1.8146 -2.5810
H 0.6486 0.9041 -3.3453

Harmonic vibrations (cm^-1): 72, 87, 108, 169, 224, 236, 315, 412, 444, 530, 547, 626, 672, 818, 852, 942, 992, 1026, 1043, 1082, 1130, 1168, 1184, 1198, 1222, 1238, 1269, 1289, 1354, 1400, 1477, 1498, 1501, 1514, 1526, 2176, 2982, 2996, 3023, 3052, 3144, 3167, 3173, 3464, 3521
Zero-point energy: 370 kJ/mol
Entropy at 298.15 K (vibrations below 60 cm^-1 counted as 60): 386.2 J/(mol K)
Rotational constants (GHz): 4.976, 0.980, 0.865

### C#C[C@@H]1N[C@@H]1OC(C)=O, C6H7NO2

16
C6H7NO2
C -2.5142 0.3756 0.8157
C -1.5281 1.0464 0.6396
C -0.3587 1.8516 0.4169
N 0.0202 2.2178 -0.9796
C 0.8014 1.2422 -0.2746
O 0.6623 -0.0762 -0.7297
C 1.0078 -1.0224 0.1850
C 0.7581 -2.3949 -0.3548
O 1.4480 -0.7488 1.2669
H -3.3860 -0.2078 0.9779
H -0.1795 2.6361 1.1370
H -0.6053 1.7381 -1.6195
H 1.8119 1.5105 -0.0060
H 1.2451 -2.5102 -1.3200
H -0.3120 -2.5273 -0.5036
H 1.1291 -3.1307 0.3488

Harmonic vibrations (cm^-1): 48, 60, 91, 153, 166, 222, 345, 386, 432, 538, 585, 612, 634, 669, 700, 786, 837, 904, 960, 1014, 1046, 1072, 1117, 1138, 1174, 1227, 1258, 1292, 1386, 1408, 1430, 1481, 1487, 1820, 2180, 3067, 3143, 3184, 3185, 3198, 3464, 3512
Zero-point energy: 319 kJ/mol
Entropy at 298.15 K (vibrations below 60 cm^-1 counted as 60): 400.4 J/(mol K)
Rotational constants (GHz): 2.462, 1.341, 1.086

### C#C[C@@H]1N[C@@H]1c1ccc(N)cc1, C10H10N2

22
C10H10N2
C -0.3841 -3.3995 -0.5671
C -0.0888 -2.8711 0.4751
C 0.3086 -2.2417 1.7075
N -0.6994 -1.4165 2.3957
C 0.4655 -0.7532 1.8087
C 0.2405 0.1562 0.6594
C -0.9836 0.2157 -0.0034
C -1.1618 1.0635 -1.0865
C -0.1193 1.8768 -1.5351
N -0.2846 2.6897 -2.6614
C 1.1075 1.8187 -0.8736
C 1.2789 0.9688 0.2104
H -0.6522 -3.8593 -1.4856
H 0.9727 -2.8331 2.3244
H -0.5853 -1.5092 3.3976
H 1.2480 -0.4364 2.4887
H -1.7986 -0.4031 0.3436
H -2.1186 1.0976 -1.5922
H -1.2380 2.9647 -2.8292
H 0.3291 3.4869 -2.6836
H 1.9269 2.4418 -1.2087
H 2.2364 0.9427 0.7155

Harmonic vibrations (cm^-1): 40, 65, 125, 167, 219, 241, 270, 337, 384, 410, 416, 493, 516, 564, 610, 635, 647, 651, 665, 721, 754, 823, 827, 836, 857, 890, 941, 956, 980, 982, 1034, 1084, 1097, 1143, 1166, 1192, 1202, 1216, 1258, 1304, 1336, 1355, 1408, 1444, 1480, 1564, 1635, 1657, 1676, 2181, 3136, 3156, 3164, 3170, 3181, 3207, 3464, 3527, 3564, 3666
Zero-point energy: 465 kJ/mol
Entropy at 298.15 K (vibrations below 60 cm^-1 counted as 60): 425.3 J/(mol K)
Rotational constants (GHz): 1.951, 0.577, 0.518

### C#C[C@@H]1N[C@H]1c1ccc(OC)cc1, C11H11NO

24
C11H11NO
C -2.0962 4.8501 0.8314
C -1.7921 3.7799 0.3650
C -1.4585 2.4946 -0.1886
N -2.4990 1.4529 -0.2656
C -1.4126 1.2961 0.7046
C -0.4375 0.2029 0.4687
C 0.5043 -0.1132 1.4512
C 1.4437 -1.1069 1.2425
C 1.4590 -1.8091 0.0359
O 2.4171 -2.7679 -0.0777
C 2.4476 -3.4992 -1.2872
C 0.5249 -1.5081 -0.9509
C -0.4168 -0.5053 -0.7252
H -2.3569 5.7947 1.2392
H -0.7901 2.5014 -1.0389
H -3.3308 1.7887 0.2061
H -1.6455 1.4978 1.7431
H 0.4995 0.4250 2.3906
H 2.1725 -1.3600 1.9987
H 1.5131 -4.0401 -1.4454
H 3.2631 -4.2076 -1.1884
H 2.6353 -2.8447 -2.1401
H 0.5116 -2.0430 -1.8877
H -1.1559 -0.2791 -1.4813

Harmonic vibrations (cm^-1): 36, 54, 93, 108, 170, 179, 229, 270, 289, 335, 414, 425, 459, 496, 531, 548, 576, 625, 642, 671, 730, 762, 829, 831, 833, 861, 881, 959, 978, 983, 1031, 1039, 1083, 1100, 1127, 1147, 1183, 1188, 1208, 1214, 1230, 1271, 1288, 1334, 1344, 1362, 1434, 1473, 1480, 1507, 1518, 1560, 1630, 1666, 2173, 3022, 3090, 3151, 3157, 3168, 3174, 3194, 3206, 3220, 3464, 3520
Zero-point energy: 507 kJ/mol
Entropy at 298.15 K (vibrations below 60 cm^-1 counted as 60): 452.0 J/(mol K)
Rotational constants (GHz): 2.821, 0.333, 0.314